Electron affinities of radicals (computed, gas phase, 298.15 K, ±1.9 kJ/mol)

{"radical": "CN(C)C1=NC(OC(F)(F)F)=C[N]1", "anion": "CN(C)c1nc(OC(F)(F)F)c[n-]1", "electron_affinity_kj_per_mol": 208.1}
{"radical": "O=C1OC(Cl)C[C]1S", "anion": "O=C1OC(Cl)C[C-]1S", "electron_affinity_kj_per_mol": 212.3}
{"radical": "O=C1OC(Cl)CC1[S]", "anion": "O=C1OC(Cl)CC1[S-]", "electron_affinity_kj_per_mol": 288.3}